# Calculated conformers (isolated molecules, atoms numbered as in the SMILES, hydrogens last, ±0.4 kJ/mol)

## CC(C)[C@@H]1CCCC[C@@H]1C(=O)O

conformer  shape                                                                                             relative energy (kJ/mol)
1          C1-C2-C4-C5 -179°; C8-C9-C10-O11 110°; C9-C10-O12-H30 179°; C2 on C4 equatorial; C10 on C9 axial  0.0
2          C1-C2-C4-C5 -177°; C8-C9-C10-O11 -1°; C9-C10-O12-H30 -178°; C2 on C4 axial; C10 on C9 equatorial  2.2
3          C1-C2-C4-C5 179°; C8-C9-C10-O11 -180°; C9-C10-O12-H30 178°; C2 on C4 axial; C10 on C9 equatorial  5.8
4          C1-C2-C4-C5 84°; C8-C9-C10-O11 -22°; C9-C10-O12-H30 179°; C2 on C4 axial; C10 on C9 equatorial    14.6
5          C1-C2-C4-C5 171°; C8-C9-C10-O11 -105°; C9-C10-O12-H30 1°; C2 on C4 equatorial; C10 on C9 axial    14.8

## CC(C)[C@@H]1CCCC[C@H]1C(=O)O

conformer  shape                                                                                                relative energy (kJ/mol)
1          C1-C2-C4-C5 -65°; C8-C9-C10-O11 63°; C9-C10-O12-H30 179°; C2 on C4 equatorial; C10 on C9 equatorial  0.0
2          C1-C2-C4-C5 74°; C8-C9-C10-O11 62°; C9-C10-O12-H30 178°; C2 on C4 equatorial; C10 on C9 equatorial   5.5
3          C1-C2-C4-C5 174°; C8-C9-C10-O11 79°; C9-C10-O12-H30 175°; C2 on C4 equatorial; C10 on C9 equatorial  8.1
4          C1-C2-C4-C5 -31°; C8-C9-C10-O11 52°; C9-C10-O12-H30 179°; C2 on C4 equatorial; C10 on C9 equatorial  12.2
5          C1-C2-C4-C5 -177°; C8-C9-C10-O11 87°; C9-C10-O12-H30 176°                                            21.7

## C=CCOC(=O)C[Si](C)(C)C

conformer  shape                                                                                       relative energy (kJ/mol)
1          C1-C2-C3-O4 114°; C2-C3-O4-C5 78°; C3-O4-C5-O6 1°; O4-C5-C7-Si8 92°; C5-C7-Si8-C9 -56°      0.0
2          C1-C2-C3-O4 116°; C2-C3-O4-C5 79°; C3-O4-C5-O6 2°; O4-C5-C7-Si8 91°; C5-C7-Si8-C9 177°      0.1
3          C1-C2-C3-O4 -125°; C2-C3-O4-C5 -176°; C3-O4-C5-O6 -2°; O4-C5-C7-Si8 -98°; C5-C7-Si8-C9 51°  1.9
4          C1-C2-C3-O4 125°; C2-C3-O4-C5 175°; C3-O4-C5-O6 1°; O4-C5-C7-Si8 92°; C5-C7-Si8-C9 62°      2.1
5          C1-C2-C3-O4 -125°; C2-C3-O4-C5 179°; C3-O4-C5-O6 1°; O4-C5-C7-Si8 89°; C5-C7-Si8-C9 59°     2.1

## C[S@@](=O)c1cc(OC(F)(F)F)on1

conformer  shape                                                  relative energy (kJ/mol)
1          C1-S2-C4-C5 -130°; C5-C6-O7-C8 6°; C6-O7-C8-F9 180°    0.0
2          C1-S2-C4-C5 -136°; C5-C6-O7-C8 -3°; C6-O7-C8-F9 -60°   0.0
3          C1-S2-C4-C5 -121°; C5-C6-O7-C8 133°; C6-O7-C8-F9 76°   4.3
4          C1-S2-C4-C5 -123°; C5-C6-O7-C8 -126°; C6-O7-C8-F9 46°  4.4